Computed geometry of O=C(c1c[nH]cn1)N(c1cnno1)C(F)(F)F, C7H4F3N5O2 (isolated molecules, Å, at the energy minimum)

Rotational constants (GHz): 0.682, 0.446, 0.308

21
C7H4F3N5O2
N 1.60 -0.28 0.03
O -0.79 2.28 -0.80
C -2.32 1.11 1.10
N -1.13 0.50 0.59
F -2.81 0.37 2.09
F -3.28 1.21 0.18
O -1.03 -1.53 -0.56
C -0.37 1.25 -0.35
C -1.00 -1.81 1.61
C -1.05 -0.90 0.61
H 3.53 -1.12 -0.28
N -0.92 -3.04 1.01
H 3.67 0.49 -2.24
C 2.75 -0.43 -0.57
F -2.06 2.31 1.57
H 1.57 1.91 -2.45
N 2.88 0.42 -1.62
C 1.74 1.16 -1.70
C 0.95 0.71 -0.67
H -1.00 -1.68 2.68
N -0.92 -2.92 -0.24